Computed conformers (isolated molecules, atoms numbered as in the SMILES, hydrogens last, ±0.1 kcal/mol)

**C=C[C@H](OC/C=C/CCl)C(=C)C**

conformer	shape	ΔE (kcal/mol)
1	C1-C2-C3-O4 4°; C2-C3-O4-C5 171°; C3-O4-C5-C6 -175°; O4-C5-C6-C7 -126°; C6-C7-C8-Cl9 117°	0.00
2	C1-C2-C3-O4 3°; C2-C3-O4-C5 170°; C3-O4-C5-C6 177°; O4-C5-C6-C7 125°; C6-C7-C8-Cl9 -117°	0.14
3	C1-C2-C3-O4 -126°; C2-C3-O4-C5 160°; C3-O4-C5-C6 -79°; O4-C5-C6-C7 -7°; C6-C7-C8-Cl9 -114°	0.29
4	C1-C2-C3-O4 12°; C2-C3-O4-C5 80°; C3-O4-C5-C6 -167°; O4-C5-C6-C7 4°; C6-C7-C8-Cl9 -117°	0.50
5	C1-C2-C3-O4 9°; C2-C3-O4-C5 85°; C3-O4-C5-C6 83°; O4-C5-C6-C7 5°; C6-C7-C8-Cl9 -117°	0.62

**C=C[C@H](OC/C=C\CCl)C(=C)C**

conformer	shape	ΔE (kcal/mol)
1	C1-C2-C3-O4 2°; C2-C3-O4-C5 168°; C3-O4-C5-C6 -77°; O4-C5-C6-C7 117°; C6-C7-C8-Cl9 -124°	0.00
2	C1-C2-C3-O4 -128°; C2-C3-O4-C5 74°; C3-O4-C5-C6 77°; O4-C5-C6-C7 -114°; C6-C7-C8-Cl9 120°	1.02
3	C1-C2-C3-O4 -1°; C2-C3-O4-C5 168°; C3-O4-C5-C6 172°; O4-C5-C6-C7 -21°; C6-C7-C8-Cl9 -113°	1.57
4	C1-C2-C3-O4 2°; C2-C3-O4-C5 170°; C3-O4-C5-C6 -66°; O4-C5-C6-C7 -52°; C6-C7-C8-Cl9 -135°	1.60
5	C1-C2-C3-O4 2°; C2-C3-O4-C5 170°; C3-O4-C5-C6 178°; O4-C5-C6-C7 91°; C6-C7-C8-Cl9 114°	1.92

**Cc1nc(OCC(=O)F)oc1NC(=O)c1ncnc(F)n1**

conformer	shape	ΔE (kcal/mol)
1	N3-C4-O5-C6 5°; C4-O5-C6-C7 75°; O5-C6-C7-O8 3°; O10-C11-N12-C13 -119°; C11-N12-C13-O14 -1°	0.00
2	N3-C4-O5-C6 5°; C4-O5-C6-C7 75°; O5-C6-C7-O8 2°; O10-C11-N12-C13 -98°; C11-N12-C13-O14 -2°	0.16
3	N3-C4-O5-C6 -5°; C4-O5-C6-C7 -74°; O5-C6-C7-O8 -3°; O10-C11-N12-C13 115°; C11-N12-C13-O14 2°	0.17
4	N3-C4-O5-C6 -2°; C4-O5-C6-C7 178°; O5-C6-C7-O8 0°; O10-C11-N12-C13 -120°; C11-N12-C13-O14 -3°	1.62
5	N3-C4-O5-C6 0°; C4-O5-C6-C7 180°; O5-C6-C7-O8 176°; O10-C11-N12-C13 179°; C11-N12-C13-O14 0°	5.70

**C[P@](CCN)c1ccc(N(CB(O)O)[C@H](Cl)C(N)=O)c([N+](=O)[O-])n1**

conformer	shape	ΔE (kcal/mol)
1	C1-P2-C3-C4 -178°; P2-C3-C4-N5 178°; C3-C4-N5-H32 175°; C1-P2-C6-C7 -85°; C8-C9-N10-C11 -52°; hydrogen bond O14-H···O19 1.94 Å	0.00
2	C1-P2-C3-C4 74°; P2-C3-C4-N5 177°; C3-C4-N5-H32 -59°; C1-P2-C6-C7 -67°; C8-C9-N10-C11 -110°	6.93
3	C1-P2-C3-C4 -49°; P2-C3-C4-N5 -173°; C3-C4-N5-H32 -65°; C1-P2-C6-C7 166°; C8-C9-N10-C11 -101°	7.23
4	C1-P2-C3-C4 81°; P2-C3-C4-N5 66°; C3-C4-N5-H32 -56°; C1-P2-C6-C7 -85°; C8-C9-N10-C11 -36°	7.47
5	C1-P2-C3-C4 -45°; P2-C3-C4-N5 85°; C3-C4-N5-H32 -77°; C1-P2-C6-C7 175°; C8-C9-N10-C11 29°; hydrogen bond O14-H···O19 1.78 Å	8.09

**C[P@](CCN)c1ccc(N(CB(O)O)[C@@H](Cl)C(N)=O)c([N+](=O)[O-])n1**

conformer	shape	ΔE (kcal/mol)
1	C1-P2-C3-C4 -173°; P2-C3-C4-N5 -178°; C3-C4-N5-H32 178°; C1-P2-C6-C7 -132°; C8-C9-N10-C11 41°; hydrogen bond O14-H···O19 1.79 Å	0.00
2	C1-P2-C3-C4 -45°; P2-C3-C4-N5 -171°; C3-C4-N5-H32 66°; C1-P2-C6-C7 -37°; C8-C9-N10-C11 152°; hydrogen bond O13-H···O19 1.84 Å	2.53
3	C1-P2-C3-C4 -172°; P2-C3-C4-N5 -179°; C3-C4-N5-H32 58°; C1-P2-C6-C7 -128°; C8-C9-N10-C11 -93°	4.43
4	C1-P2-C3-C4 -175°; P2-C3-C4-N5 -67°; C3-C4-N5-H32 179°; C1-P2-C6-C7 -129°; C8-C9-N10-C11 -86°	5.22
5	C1-P2-C3-C4 -177°; P2-C3-C4-N5 -65°; C3-C4-N5-H32 -62°; C1-P2-C6-C7 -135°; C8-C9-N10-C11 -117°	8.70

**CC(=O)O[C@H]1CCC(=O)[C@@H](C(=O)O)C1**

conformer	shape	ΔE (kcal/mol)
1	C1-C2-O4-C5 174°; C2-O4-C5-C6 159°; C8-C10-C11-O12 163°; C10-C11-O13-H24 -176°	0.00
2	C1-C2-O4-C5 178°; C2-O4-C5-C6 81°; C8-C10-C11-O12 179°; C10-C11-O13-H24 1°; hydrogen bond O13-H···O9 1.71 Å	0.54
3	C1-C2-O4-C5 179°; C2-O4-C5-C6 81°; C8-C10-C11-O12 98°; C10-C11-O13-H24 176°	0.84
4	C1-C2-O4-C5 180°; C2-O4-C5-C6 158°; C8-C10-C11-O12 -97°; C10-C11-O13-H24 -176°	1.71
5	C1-C2-O4-C5 178°; C2-O4-C5-C6 83°; C8-C10-C11-O12 158°; C10-C11-O13-H24 7°; hydrogen bond O13-H···O9 1.72 Å	1.92